Calculated conformers of NC(=O)CSSCOC(F)(F)F (gas phase, atoms numbered as in the SMILES, hydrogens last, from a machine-learned potential, ±0.004 eV)

conformer,shape,energy above the lowest (eV)
1,H13-N1-C2-O3 -6°; N1-C2-C4-S5 26°; C2-C4-S5-S6 77°; C4-S5-S6-C7 -93°; S5-S6-C7-O8 -72°,0.000
2,H13-N1-C2-O3 -11°; N1-C2-C4-S5 -105°; C2-C4-S5-S6 54°; C4-S5-S6-C7 79°; S5-S6-C7-O8 -78°,0.001
3,H13-N1-C2-O3 11°; N1-C2-C4-S5 83°; C2-C4-S5-S6 -77°; C4-S5-S6-C7 -85°; S5-S6-C7-O8 76°,0.006
4,H13-N1-C2-O3 7°; N1-C2-C4-S5 36°; C2-C4-S5-S6 60°; C4-S5-S6-C7 87°; S5-S6-C7-O8 74°,0.031
5,H13-N1-C2-O3 161°; N1-C2-C4-S5 136°; C2-C4-S5-S6 -80°; C4-S5-S6-C7 89°; S5-S6-C7-O8 -83°,0.036